**Computed bond strengths of Clc1nncs1 (gas phase, 298.15 K, ±1.8 kJ/mol)**

{"bond": "C-H", "radicals_formed": "Clc1nn[c]s1 + [H]", "bond_dissociation_enthalpy_kj_per_mol": 474.5}
{"bond": "C-Cl", "radicals_formed": "[Cl] + [c]1nncs1", "bond_dissociation_enthalpy_kj_per_mol": 392.7}